Geometry, calculated (isolated molecules, Å, at the energy minimum)

45
C15H25NO4
C -2.391 0.661 0.317
C -0.281 -2.052 2.080
H -2.694 -1.004 -1.050
C 0.484 -3.036 -0.123
H 0.887 -3.872 1.796
H 4.062 1.593 -3.180
C 1.155 0.047 -1.194
C -1.991 -0.033 1.667
H -0.800 -3.990 1.307
H 2.826 0.617 0.020
O -0.460 -2.229 -0.840
H -2.886 -0.252 2.251
H 1.101 2.162 -0.915
C -1.312 -1.332 1.233
H 2.844 -1.092 -0.451
H 0.604 -1.430 2.220
H -0.779 1.861 0.088
C 0.929 1.453 -1.733
C -1.916 -0.283 -0.803
H 1.718 1.089 -3.709
H -0.678 -2.297 3.066
H 0.563 -3.954 -0.700
H -3.093 3.119 1.314
C 3.338 1.485 -2.375
C 0.071 -3.330 1.314
H 0.922 -0.697 -1.959
H -0.164 1.078 2.052
O 0.394 -0.220 -0.012
C -0.764 -1.044 -0.163
H 1.457 -2.542 -0.130
C 2.622 -0.087 -0.799
H 1.826 2.771 -3.195
H -1.645 0.250 -1.710
H 3.596 2.195 -1.578
C -1.156 0.935 2.491
O 3.482 0.161 -1.890
H -2.117 -2.049 1.041
H -1.407 3.686 1.282
O -1.856 2.163 2.604
C -2.049 2.805 1.332
H -1.022 0.571 3.507
H -0.093 1.595 -2.077
N -1.778 1.980 0.191
C 1.923 1.739 -2.856
H -3.471 0.808 0.267
SMILES: C1COC[C@@H](O[C@]23C[C@@H]4NCOC[C@@H]4[C@@H]2CCCO3)C1

45
C15H25NO4
H -1.227 -1.027 2.097
C 0.849 -2.967 1.229
H -1.947 -0.422 -2.022
H 1.549 0.122 2.468
H -0.319 -0.813 3.588
H -0.024 1.832 -1.348
H 1.817 0.736 -1.239
C -1.748 1.184 -3.452
H 0.807 2.080 3.147
H -3.241 2.738 -3.688
C 1.749 -1.234 -0.247
H -1.795 2.707 0.066
H -0.411 3.097 2.383
C 0.677 0.630 0.645
C -0.495 -0.396 2.596
C 0.810 -0.347 1.816
O 1.419 -3.758 0.174
O -2.474 2.833 -1.831
H -0.314 -0.243 -2.653
C -0.860 1.167 -1.121
H -1.869 1.175 2.003
C 1.872 0.287 -0.249
H 2.475 -1.675 1.696
H 2.808 -2.141 -1.724
H -1.413 1.259 3.695
C -1.038 1.051 2.692
H 3.141 -4.121 -0.813
H -3.728 1.403 -2.627
C 1.496 -1.592 1.219
C -2.887 2.042 -2.932
H 0.837 -1.484 -0.797
C 0.027 2.101 2.381
H -0.217 -2.905 1.010
N 2.866 -2.049 -0.719
O -0.540 0.319 -0.022
H 3.349 -3.415 0.796
C 2.756 -3.379 -0.120
O 0.653 1.954 1.094
C -1.196 0.312 -2.329
C -2.056 2.030 -0.745
H -2.101 0.567 -4.281
H 0.985 -3.478 2.187
H 2.797 0.606 0.233
H -2.875 1.375 -0.416
H -0.964 1.839 -3.838
SMILES: C1COC[C@@H](O[C@]23C[C@H]4NCOC[C@@H]4[C@@H]2CCCO3)C1

24
C7H10F3NO2S
O 2.638 1.925 0.506
F 4.742 2.148 0.915
H -3.445 -0.040 1.000
N -0.343 0.779 -1.295
C 1.535 1.114 0.209
S -2.627 -0.443 -1.193
H 1.354 0.303 0.895
C -0.260 -1.476 -0.333
C -0.104 -2.161 0.800
H 0.108 -1.862 -1.275
F 3.797 0.301 1.497
H -2.987 -1.765 0.756
H 1.109 2.269 -1.470
C -0.971 -0.165 -0.410
C 0.800 1.433 -0.857
H -0.455 -1.768 1.746
F 4.159 0.710 -0.577
C 3.811 1.275 0.579
H -1.029 1.405 -1.704
C -3.472 -0.892 0.324
O -3.106 0.911 -1.574
H -1.146 0.251 0.593
H 0.389 -3.121 0.812
H -4.497 -1.130 0.054
SMILES: C=C[C@@H](N/C=C/OC(F)(F)F)[S@@](C)=O

24
C7H10F3NO2S
F 0.452 3.219 2.363
H 1.005 -2.708 1.018
C 1.615 -1.898 0.639
O -1.325 1.875 2.410
H 2.655 -1.882 0.926
H -1.778 2.030 -0.069
N -0.860 0.340 -0.886
F 0.413 1.606 3.777
C -0.866 0.952 1.462
H -1.590 0.275 -1.591
H -0.293 0.127 1.855
C 1.098 -0.952 -0.145
H 1.707 -0.135 -0.512
H 1.763 -1.319 -2.742
O -1.785 -1.478 -2.749
C -0.321 -0.963 -0.606
H -0.946 -1.533 0.096
H 0.589 -0.004 -3.106
H 0.674 -1.455 -4.147
C 0.779 -1.074 -3.134
S -0.485 -1.923 -2.179
F -0.938 3.270 4.007
C -0.359 2.480 3.122
C -1.203 1.151 0.187
SMILES: C=C[C@@H](N/C=C/OC(F)(F)F)[S@](C)=O